**Conformers, computed (gas phase, atoms numbered as in the SMILES, hydrogens last, from a machine-learned potential, ±0.1 kcal/mol)**

CO/C=C/C=C/C=C\[SiH3]

{"conformer": "1", "shape": "C1-O2-C3-C4 -173°; C3-C4-C5-C6 -179°; C5-C6-C7-C8 -180°", "relative_energy_kcal_per_mol": 0.00}
{"conformer": "2", "shape": "C1-O2-C3-C4 0°; C3-C4-C5-C6 179°; C5-C6-C7-C8 -37°", "relative_energy_kcal_per_mol": 0.94}
{"conformer": "3", "shape": "C1-O2-C3-C4 3°; C3-C4-C5-C6 31°; C5-C6-C7-C8 180°", "relative_energy_kcal_per_mol": 1.25}
{"conformer": "4", "shape": "C1-O2-C3-C4 -163°; C3-C4-C5-C6 31°; C5-C6-C7-C8 180°", "relative_energy_kcal_per_mol": 3.00}
{"conformer": "5", "shape": "C1-O2-C3-C4 172°; C3-C4-C5-C6 -28°; C5-C6-C7-C8 -178°", "relative_energy_kcal_per_mol": 3.04}

CO/C=C/C=C\C=C/[SiH3]

{"conformer": "1", "shape": "C1-O2-C3-C4 0°; C3-C4-C5-C6 180°; C5-C6-C7-C8 -179°", "relative_energy_kcal_per_mol": 0.00}
{"conformer": "2", "shape": "C1-O2-C3-C4 -172°; C3-C4-C5-C6 -179°; C5-C6-C7-C8 180°", "relative_energy_kcal_per_mol": 1.96}
{"conformer": "3", "shape": "C1-O2-C3-C4 0°; C3-C4-C5-C6 177°; C5-C6-C7-C8 -51°", "relative_energy_kcal_per_mol": 2.11}
{"conformer": "4", "shape": "C1-O2-C3-C4 175°; C3-C4-C5-C6 175°; C5-C6-C7-C8 -51°", "relative_energy_kcal_per_mol": 4.63}
{"conformer": "5", "shape": "C1-O2-C3-C4 175°; C3-C4-C5-C6 -37°; C5-C6-C7-C8 168°", "relative_energy_kcal_per_mol": 5.10}

C=C[C@H](CC)C[C@@H](N)C=C

{"conformer": "1", "shape": "C1-C2-C3-C4 -114°; C2-C3-C4-C5 63°; C2-C3-C6-C7 -67°; C3-C6-C7-N8 76°; C6-C7-N8-H23 -180°", "relative_energy_kcal_per_mol": 0.00}
{"conformer": "2", "shape": "C1-C2-C3-C4 -112°; C2-C3-C4-C5 174°; C2-C3-C6-C7 -56°; C3-C6-C7-N8 -180°; C6-C7-N8-H23 -176°", "relative_energy_kcal_per_mol": 0.35}
{"conformer": "3", "shape": "C1-C2-C3-C4 124°; C2-C3-C4-C5 -70°; C2-C3-C6-C7 -178°; C3-C6-C7-N8 56°; C6-C7-N8-H23 63°", "relative_energy_kcal_per_mol": 0.35}
{"conformer": "4", "shape": "C1-C2-C3-C4 -114°; C2-C3-C4-C5 -67°; C2-C3-C6-C7 -180°; C3-C6-C7-N8 57°; C6-C7-N8-H23 62°", "relative_energy_kcal_per_mol": 0.63}
{"conformer": "5", "shape": "C1-C2-C3-C4 -114°; C2-C3-C4-C5 -66°; C2-C3-C6-C7 179°; C3-C6-C7-N8 61°; C6-C7-N8-H23 180°", "relative_energy_kcal_per_mol": 0.74}

C=C[C@H](O/C=C/[S@](C)=O)c1ccc(N)cc1

{"conformer": "1", "shape": "C1-C2-C3-O4 133°; C2-C3-O4-C5 164°; C3-O4-C5-C6 2°; C5-C6-S7-C8 -128°; C2-C3-C10-C11 -99°", "relative_energy_kcal_per_mol": 0.00}
{"conformer": "2", "shape": "C1-C2-C3-O4 132°; C2-C3-O4-C5 165°; C3-O4-C5-C6 1°; C5-C6-S7-C8 -127°; C2-C3-C10-C11 77°", "relative_energy_kcal_per_mol": 0.03}
{"conformer": "3", "shape": "C1-C2-C3-O4 -123°; C2-C3-O4-C5 167°; C3-O4-C5-C6 3°; C5-C6-S7-C8 117°; C2-C3-C10-C11 -95°", "relative_energy_kcal_per_mol": 0.62}
{"conformer": "4", "shape": "C1-C2-C3-O4 3°; C2-C3-O4-C5 171°; C3-O4-C5-C6 174°; C5-C6-S7-C8 114°; C2-C3-C10-C11 -125°", "relative_energy_kcal_per_mol": 1.30}
{"conformer": "5", "shape": "C1-C2-C3-O4 7°; C2-C3-O4-C5 79°; C3-O4-C5-C6 -5°; C5-C6-S7-C8 116°; C2-C3-C10-C11 -132°", "relative_energy_kcal_per_mol": 1.36}

C=C[C@H](O/C=C\[S@](C)=O)c1ccc(N)cc1

{"conformer": "1", "shape": "C1-C2-C3-O4 0°; C2-C3-O4-C5 168°; C3-O4-C5-C6 170°; C5-C6-S7-C8 -77°; C2-C3-C10-C11 -126°", "relative_energy_kcal_per_mol": 0.00}
{"conformer": "2", "shape": "C1-C2-C3-O4 7°; C2-C3-O4-C5 76°; C3-O4-C5-C6 -164°; C5-C6-S7-C8 -76°; C2-C3-C10-C11 50°", "relative_energy_kcal_per_mol": 0.03}
{"conformer": "3", "shape": "C1-C2-C3-O4 134°; C2-C3-O4-C5 169°; C3-O4-C5-C6 -172°; C5-C6-S7-C8 -77°; C2-C3-C10-C11 71°", "relative_energy_kcal_per_mol": 0.06}
{"conformer": "4", "shape": "C1-C2-C3-O4 -121°; C2-C3-O4-C5 65°; C3-O4-C5-C6 -167°; C5-C6-S7-C8 -78°; C2-C3-C10-C11 77°", "relative_energy_kcal_per_mol": 0.32}
{"conformer": "5", "shape": "C1-C2-C3-O4 -123°; C2-C3-O4-C5 64°; C3-O4-C5-C6 -163°; C5-C6-S7-C8 -80°; C2-C3-C10-C11 -94°", "relative_energy_kcal_per_mol": 0.36}

CO/C(CC1CC1)=N/CC(N)=O

{"conformer": "1", "shape": "C1-O2-C3-C4 176°; O2-C3-C4-C5 -89°; C3-C4-C5-C6 82°; C3-N8-C9-C10 -176°; N8-C9-C10-N11 -1°", "relative_energy_kcal_per_mol": 0.00}
{"conformer": "2", "shape": "C1-O2-C3-C4 178°; O2-C3-C4-C5 -67°; C3-C4-C5-C6 -154°; C3-N8-C9-C10 180°; N8-C9-C10-N11 1°", "relative_energy_kcal_per_mol": 0.09}
{"conformer": "3", "shape": "C1-O2-C3-C4 178°; O2-C3-C4-C5 -90°; C3-C4-C5-C6 -24°; C3-N8-C9-C10 -171°; N8-C9-C10-N11 -1°", "relative_energy_kcal_per_mol": 0.32}
{"conformer": "4", "shape": "C1-O2-C3-C4 177°; O2-C3-C4-C5 -104°; C3-C4-C5-C6 78°; C3-N8-C9-C10 -112°; N8-C9-C10-N11 -20°", "relative_energy_kcal_per_mol": 0.38}